**Calculated conformers (gas phase, atoms numbered as in the SMILES, hydrogens last, ±0.4 kJ/mol)**

**CN(C)[C@H]1CN[C@H](F)S[C@H]1CN**

| conformer | shape | ΔE (kJ/mol) |
| --- | --- | --- |
| 1 | C1-N2-C4-C5 -48°; S9-C10-C11-N12 56°; C10-C11-N12-H27 -67°; N2 on C4 axial; F8 on C7 axial; C11 on C10 equatorial; hydrogen bond N12-H···N2 2.26 Å | 0.00 |
| 2 | C1-N2-C4-C5 -39°; S9-C10-C11-N12 -171°; C10-C11-N12-H27 -163°; N2 on C4 axial; F8 on C7 axial; C11 on C10 equatorial | 0.69 |
| 3 | C1-N2-C4-C5 177°; S9-C10-C11-N12 46°; C10-C11-N12-H27 167°; hydrogen bond N6-H···N12 2.08 Å | 5.30 |
| 4 | C1-N2-C4-C5 145°; S9-C10-C11-N12 -169°; C10-C11-N12-H27 74°; N2 on C4 axial; F8 on C7 axial; C11 on C10 equatorial | 9.20 |
| 5 | C1-N2-C4-C5 147°; S9-C10-C11-N12 -63°; C10-C11-N12-H27 -54°; N2 on C4 axial; F8 on C7 axial; C11 on C10 equatorial | 9.62 |

**CN(C)[C@H]1CN[C@@H](F)S[C@H]1CN**

| conformer | shape | ΔE (kJ/mol) |
| --- | --- | --- |
| 1 | C1-N2-C4-C5 179°; S9-C10-C11-N12 -59°; C10-C11-N12-H27 -59°; N2 on C4 equatorial; F8 on C7 axial; C11 on C10 axial | 0.00 |
| 2 | C1-N2-C4-C5 90°; S9-C10-C11-N12 69°; C10-C11-N12-H27 -176°; N2 on C4 equatorial; F8 on C7 axial; C11 on C10 axial | 3.14 |
| 3 | C1-N2-C4-C5 -48°; S9-C10-C11-N12 -52°; C10-C11-N12-H27 -58°; N2 on C4 equatorial; F8 on C7 axial; C11 on C10 axial | 7.97 |
| 4 | C1-N2-C4-C5 57°; S9-C10-C11-N12 46°; C10-C11-N12-H27 -75°; hydrogen bond N6-H···N12 2.02 Å | 15.26 |
| 5 | C1-N2-C4-C5 71°; S9-C10-C11-N12 -179°; C10-C11-N12-H27 -64°; N2 on C4 axial; F8 on C7 equatorial; C11 on C10 equatorial | 16.84 |

**CN(C)[C@H]1CN[C@](N)(S(=O)(=O)NC2CCOCC2)N1**

| conformer | shape | ΔE (kJ/mol) |
| --- | --- | --- |
| 1 | C1-N2-C4-C5 -168°; N6-C7-N8-H30 -53°; N6-C7-S9-O10 -60°; C7-S9-N12-C13 157°; S9-N12-C13-C14 65°; N12 on C13 axial | 0.00 |
| 2 | C1-N2-C4-C5 180°; N6-C7-N8-H30 -178°; N6-C7-S9-O10 -57°; C7-S9-N12-C13 -97°; S9-N12-C13-C14 153°; N12 on C13 axial | 3.95 |
| 3 | C1-N2-C4-C5 77°; N6-C7-N8-H30 -17°; N6-C7-S9-O10 -154°; C7-S9-N12-C13 -64°; S9-N12-C13-C14 150°; N12 on C13 axial; hydrogen bond N6-H···O11 2.13 Å; hydrogen bond N19-H···O10 2.29 Å | 8.15 |
| 4 | C1-N2-C4-C5 164°; N6-C7-N8-H30 70°; N6-C7-S9-O10 178°; C7-S9-N12-C13 166°; S9-N12-C13-C14 -175°; N12 on C13 axial | 12.51 |
| 5 | C1-N2-C4-C5 73°; N6-C7-N8-H30 172°; N6-C7-S9-O10 -167°; C7-S9-N12-C13 -65°; S9-N12-C13-C14 153°; N12 on C13 axial; hydrogen bond N6-H···O11 2.21 Å | 14.61 |

**CN(C)[C@H]1CN[C@@](N)(S(=O)(=O)NC2CCOCC2)N1**

| conformer | shape | ΔE (kJ/mol) |
| --- | --- | --- |
| 1 | C1-N2-C4-C5 65°; N6-C7-N8-H30 33°; N6-C7-S9-O10 -175°; C7-S9-N12-C13 95°; S9-N12-C13-C14 -159°; N12 on C13 equatorial | 0.00 |
| 2 | C1-N2-C4-C5 61°; N6-C7-N8-H30 78°; N6-C7-S9-O10 -85°; C7-S9-N12-C13 -81°; S9-N12-C13-C14 139°; N12 on C13 equatorial; hydrogen bond N8-H···O10 2.22 Å | 4.14 |
| 3 | C1-N2-C4-C5 -64°; N6-C7-N8-H30 -178°; N6-C7-S9-O10 -61°; C7-S9-N12-C13 80°; S9-N12-C13-C14 -158°; N12 on C13 equatorial | 6.31 |
| 4 | C1-N2-C4-C5 172°; N6-C7-N8-H30 -178°; N6-C7-S9-O10 169°; C7-S9-N12-C13 -88°; S9-N12-C13-C14 117°; N12 on C13 equatorial | 7.30 |
| 5 | C1-N2-C4-C5 62°; N6-C7-N8-H30 83°; N6-C7-S9-O10 -92°; C7-S9-N12-C13 72°; S9-N12-C13-C14 97°; N12 on C13 equatorial; hydrogen bond N8-H···O10 2.21 Å | 8.66 |

**CN(C)[C@H]1CN[C@H](S(N)(=O)=O)[C@@H]1OC(F)(F)F**

| conformer | shape | ΔE (kJ/mol) |
| --- | --- | --- |
| 1 | C1-N2-C4-C5 -68°; N6-C7-S8-N9 171°; C7-S8-N9-H29 104°; C7-C12-O13-C14 98°; C12-O13-C14-F15 69° | 0.00 |
| 2 | C1-N2-C4-C5 66°; N6-C7-S8-N9 172°; C7-S8-N9-H29 105°; C7-C12-O13-C14 91°; C12-O13-C14-F15 73° | 1.32 |
| 3 | C1-N2-C4-C5 -174°; N6-C7-S8-N9 54°; C7-S8-N9-H29 -124°; C7-C12-O13-C14 88°; C12-O13-C14-F15 68° | 6.73 |
| 4 | C1-N2-C4-C5 164°; N6-C7-S8-N9 -51°; C7-S8-N9-H29 -64°; C7-C12-O13-C14 154°; C12-O13-C14-F15 -54°; hydrogen bond N9-H···O13 2.27 Å | 9.88 |
| 5 | C1-N2-C4-C5 -175°; N6-C7-S8-N9 54°; C7-S8-N9-H29 -53°; C7-C12-O13-C14 87°; C12-O13-C14-F15 -171° | 10.19 |

**CN(C)[C@H]1CN[C@@H](S(N)(=O)=O)[C@H]1OC(F)(F)F**

| conformer | shape | ΔE (kJ/mol) |
| --- | --- | --- |
| 1 | C1-N2-C4-C5 53°; N6-C7-S8-N9 47°; C7-S8-N9-H29 66°; C7-C12-O13-C14 -141°; C12-O13-C14-F15 -88° | 0.00 |
| 2 | C1-N2-C4-C5 85°; N6-C7-S8-N9 -55°; C7-S8-N9-H29 125°; C7-C12-O13-C14 -116°; C12-O13-C14-F15 -62° | 12.06 |
| 3 | C1-N2-C4-C5 -168°; N6-C7-S8-N9 34°; C7-S8-N9-H29 49°; C7-C12-O13-C14 -83°; C12-O13-C14-F15 176°; hydrogen bond N9-H···N2 2.01 Å | 15.20 |
| 4 | C1-N2-C4-C5 49°; N6-C7-S8-N9 172°; C7-S8-N9-H29 127°; C7-C12-O13-C14 -131°; C12-O13-C14-F15 63° | 16.42 |